**Calculated proton affinities (isolated molecules, 298.15 K, ±3 kJ/mol)**

CC(CC=O)CSc1cccc(P(C)C)c1:

ion formed: atom, proton affinity (kJ/mol)
- CC(CC=O)CSc1cccc([PH+](C)C)c1: P, 1004
- CC(CC=O)C[SH+]c1cccc(P(C)C)c1: S, 879

CC(CCCO)c1cnnn1CO:

- CC(CCCO)c1c[nH+]nn1CO: N, 950
- CC(CCCO)c1cn[nH+]n1CO: N, 931
- CC(CCC[OH2+])c1cnnn1CO: O, 861

CC(CCCO)c1nnns1:

- CC(CCCO)c1[nH+]nns1: N, 920
- CC(CCCO)c1n[nH+]ns1: N, 888
- CC(CCCO)c1nn[nH+]s1: N, 862

CC(CCCc1cccnc1)c1coc(O[Si](C)(C)C)n1:

- CC(CCCc1ccc[nH+]c1)c1coc(O[Si](C)(C)C)n1: N, 987
- CC(CCCc1cccnc1)c1coc(O[Si](C)(C)C)[nH+]1: N, 963

CC(CCO)(c1nnncc1B(O)O)C(F)F:

- CC(CCO)(c1n[nH+]ncc1B(O)O)C(F)F: N, 911
- CC(CCO)(c1[nH+]nncc1B(O)O)C(F)F: N, 907
- CC(CCO)(c1nn[nH+]cc1B(O)O)C(F)F: N, 904
- CC(CC[OH2+])(c1nnncc1B(O)O)C(F)F: O, 783
- CC(CCO)(c1nnncc1B(O)[OH2+])C(F)F: O, 710

CC(CCO)C1(Oc2cocn2)CCCO1:

- CC(CCO)C1(Oc2coc[nH+]2)CCCO1: N, 944
- CC(CC[OH2+])C1(Oc2cocn2)CCCO1: O, 939
- CC(CCO)C1(Oc2cocn2)CCC[OH+]1: O, 902